Reaction thermochemistry (computed, isolated molecules, 298.15 K, ±0.6 kcal/mol)

| reaction | ΔH (kcal/mol) | Gibbs energy of reaction (kcal/mol) |
| --- | --- | --- |
| O=C(Cc1cn[nH]c1)n1cnnn1 + C#N (hydrogen cyanide) = N#CC(O)(Cc1cn[nH]c1)n1cnnn1 | -3.6 | 8.1 |
| O=C(Cc1cn[nH]c1)n1cnnn1 + ClCl (chlorine) = O=C(Cc1cn[nH]c1)n1nnnc1Cl + Cl (hydrogen chloride) | -21.6 | -20.7 |
| O=C(Cc1cn[nH]c1)n1cnnn1 + O[N+](=O)[O-] (nitric acid) = O=C(Cc1cn[nH]c1)n1nnnc1[N+](=O)[O-] + O (water) | -11.7 | -10.3 |
| O=C(Cc1cn[nH]c1)n1cnnn1 + NO (hydroxylamine) = ON=C(Cc1cn[nH]c1)n1cnnn1 + O (water) | -5.0 | -3.5 |
| C#CC(C=C)OCC=C + ClCl (chlorine) = C#CC(Cl)(C=C)OCC=C + Cl (hydrogen chloride) | -30.7 | -30.1 |
| C#CC(C=C)OCC=C + C=CC=C (1,3-butadiene) = C#CC(C=C)OCC1CC=CCC1 | -41.0 | -26.1 |
| C#CC(C=C)OCC=C + C (methane) = C#C (acetylene) + C=CCOC(C)C=C | 2.4 | 2.4 |
| C#CC(C=C)OCC=C + C=CC=C (1,3-butadiene) = C#CC(OCC=C)C1CC=CCC1 | -42.2 | -27.3 |
| Sc1ncccn1 + O[N+](=O)[O-] (nitric acid) = O=[N+]([O-])c1ccnc(S)n1 + O (water) | -26.2 | -24.9 |
| Sc1ncccn1 + ClCl (chlorine) = Sc1ncc(Cl)cn1 + Cl (hydrogen chloride) | -27.0 | -26.6 |
| Sc1ncccn1 + O[N+](=O)[O-] (nitric acid) = O=[N+]([O-])c1cnc(S)nc1 + O (water) | -26.3 | -25.1 |
| Sc1ncccn1 + ClCl (chlorine) = Sc1nccc(Cl)n1 + Cl (hydrogen chloride) | -30.5 | -30.0 |
| CSN1CCC(Br)C1 + N (ammonia) = CSN1CCC(N)C1 + Br (hydrogen bromide) | 4.7 | 4.8 |
| CSN1CCC(Br)C1 + Cl (hydrogen chloride) = CSN1CCC(Cl)C1 + Br (hydrogen bromide) | 1.8 | 1.7 |
| CSN1CCC(Br)C1 + ClCl (chlorine) = CSN1CC(Cl)C(Br)C1 + Cl (hydrogen chloride) | -27.3 | -26.7 |
| CSN1CCC(Br)C1 = CSN1CC=CC1 + Br (hydrogen bromide) | 18.2 | 6.5 |
| C=C(C)CS(N)(=O)=O + Br (hydrogen bromide) = CC(CBr)CS(N)(=O)=O | -15.3 | -4.1 |
| C=C(C)CS(N)(=O)=O + Br (hydrogen bromide) = CC(C)(Br)CS(N)(=O)=O | -16.6 | -5.1 |
| C=C(C)CS(N)(=O)=O + [H][H] (hydrogen) = CC(C)CS(N)(=O)=O | -28.2 | -19.5 |
| C=C(C)CS(N)(=O)=O + O (water) = CC(CO)CS(N)(=O)=O | -8.9 | 3.5 |
| O=Cc1cocc1S + O[N+](=O)[O-] (nitric acid) = O=Cc1c(S)coc1[N+](=O)[O-] + O (water) | -21.6 | -20.5 |
| O=Cc1cocc1S + ClCl (chlorine) = O=Cc1coc(Cl)c1S + Cl (hydrogen chloride) | -26.3 | -25.8 |
| O=Cc1cocc1S + NO (hydroxylamine) = ON=Cc1cocc1S + O (water) | -12.3 | -11.3 |